Vibrations of C=Cc1ncnnc1COc1cnco1, C9H8N4O2 (calculated, gas phase, harmonic)

Harmonic vibrations (cm^-1): 26, 47, 68, 84, 114, 161, 206, 237, 295, 320, 356, 415, 479, 482, 543, 608, 656, 671, 678, 681, 686, 757, 813, 817, 848, 918, 926, 978, 985, 986, 1014, 1028, 1051, 1060, 1084, 1110, 1132, 1162, 1195, 1264, 1278, 1305, 1318, 1339, 1351, 1392, 1409, 1437, 1473, 1501, 1560, 1570, 1577, 1654, 1676, 3068, 3134, 3163, 3207, 3209, 3263, 3284, 3292
Zero-point energy: 4.612 eV
Entropy at 298.15 K (vibrations below 60 cm^-1 counted as 60): 466.6 J/(mol K)
Rotational constants (GHz): 1.011, 0.437, 0.362